## Calculated reaction thermochemistry (isolated molecules, 298.15 K, ±3 kJ/mol)

| reaction | type | reaction enthalpy (kJ/mol) | ΔG (kJ/mol) |
| --- | --- | --- | --- |
| COP(=O)(OC)c1ccc(-c2ccccc2)o1 + O[N+](=O)[O-] → COP(=O)(OC)c1oc(-c2ccccc2)cc1[N+](=O)[O-] + O | nitration of the aromatic ring with nitric acid | -97.5 | -89.7 |
| COP(=O)(OC)c1ccc(-c2ccccc2)o1 + ClCl → COP(=O)(OC)c1cc(Cl)c(-c2ccccc2)o1 + Cl | chlorination of the aromatic ring | -106.0 | -102.7 |
| COP(=O)(OC)c1ccc(-c2ccccc2)o1 + ClCl → COP(=O)(OC)c1oc(-c2ccccc2)cc1Cl + Cl | chlorination of the aromatic ring | -102.7 | -99.7 |
| COP(=O)(OC)c1ccc(-c2ccccc2)o1 + O[N+](=O)[O-] → COP(=O)(OC)c1ccc(-c2cccc([N+](=O)[O-])c2)o1 + O | nitration of the aromatic ring with nitric acid | -125.5 | -118.4 |
| COP(=O)(OC)c1ccc(-c2ccccc2)o1 + O → CO + COP(=O)(O)c1ccc(-c2ccccc2)o1 | hydrolysis of the phosphate | 13.8 | 8.7 |
| COP(=O)(OC)c1ccc(-c2ccccc2)o1 + ClCl → COP(=O)(OCCl)c1ccc(-c2ccccc2)o1 + Cl | chlorination of a saturated carbon | -118.0 | -111.2 |
| ONCCn1cnnc1 + O[N+](=O)[O-] → O=[N+]([O-])c1nncn1CCNO + O | nitration of the aromatic ring with nitric acid | -98.2 | -86.9 |
| ONCCn1cnnc1 + ClCl → ONCC(Cl)n1cnnc1 + Cl | chlorination of a saturated carbon | -115.7 | -113.6 |
| ONCCn1cnnc1 + C → CCn1cnnc1 + CNO | exchange of groups with methane | 23.6 | 12.8 |
| ONCCn1cnnc1 + ClCl → ONCCn1cnnc1Cl + Cl | chlorination of the aromatic ring | -114.0 | -111.0 |
| ONCCn1cnnc1 + ClCl → ONC(Cl)Cn1cnnc1 + Cl | chlorination of a saturated carbon | -127.1 | -123.9 |
| ONCCn1cnnc1 + C → CCNO + Cn1cnnc1 | exchange of groups with methane | 24.2 | 12.0 |
| CC(C)(C)OCCc1cnc[nH]1 + ClCl → CC(C)(CCl)OCCc1cnc[nH]1 + Cl | chlorination of a saturated carbon | -121.5 | -117.4 |
| CC(C)(C)OCCc1cnc[nH]1 + C → CCc1cnc[nH]1 + COC(C)(C)C | exchange of groups with methane | 38.1 | 23.7 |
| CC(C)(C)OCCc1cnc[nH]1 + ClCl → CC(C)(C)OC(Cl)Cc1cnc[nH]1 + Cl | chlorination of a saturated carbon | -140.7 | -137.3 |
| CC(C)(C)OCCc1cnc[nH]1 + ClCl → CC(C)(C)OCCc1cnc(Cl)[nH]1 + Cl | chlorination of the aromatic ring | -117.9 | -115.0 |
| CC(C)(C)OCCc1cnc[nH]1 + O[N+](=O)[O-] → CC(C)(C)OCCc1[nH]cnc1[N+](=O)[O-] + O | nitration of the aromatic ring with nitric acid | -127.2 | -119.7 |
| CC(C)(C)OCCc1cnc[nH]1 + O[N+](=O)[O-] → CC(C)(C)OCCc1cnc([N+](=O)[O-])[nH]1 + O | nitration of the aromatic ring with nitric acid | -119.2 | -111.7 |
| CC(C)(C)OCCc1cnc[nH]1 + ClCl → CC(C)(C)OCCc1[nH]cnc1Cl + Cl | chlorination of the aromatic ring | -122.0 | -118.9 |
| CC(C)(C)OCCc1cnc[nH]1 + C → CCOC(C)(C)C + Cc1cnc[nH]1 | exchange of groups with methane | 23.7 | 10.2 |
| C#Cc1cscc1C#C + C → C#C + C#Cc1cscc1C | exchange of groups with methane | 26.1 | 23.3 |
| C#Cc1cscc1C#C + ClCl → C#Cc1csc(Cl)c1C#C + Cl | chlorination of the aromatic ring | -103.7 | -103.8 |
| C#Cc1cscc1C#C + [H][H] → C#Cc1cscc1C=C | hydrogenation of the C#C bond to C=C | -173.9 | -139.4 |
| C#Cc1cscc1C#C + O[N+](=O)[O-] → C#Cc1csc([N+](=O)[O-])c1C#C + O | nitration of the aromatic ring with nitric acid | -95.3 | -91.5 |
| COC1C(=O)NC(=O)C1CCO + C → CCC1C(=O)NC(=O)C1OC + CO | exchange of groups with methane | 32.6 | 20.5 |
| COC1C(=O)NC(=O)C1CCO → C=CC1C(=O)NC(=O)C1OC + O | loss of water | 50.4 | 0.5 |
| COC1C(=O)NC(=O)C1CCO + C → CCO + COC1C(=O)NC(=O)C1C | exchange of groups with methane | 20.8 | 7.6 |
| COC1C(=O)NC(=O)C1CCO + ClCl → COC1C(=O)NC(=O)C1C(Cl)CO + Cl | chlorination of a saturated carbon | -126.3 | -123.4 |
| COC1C(=O)NC(=O)C1CCO → COC1C(=O)NC(=O)C1CC=O + [H][H] | loss of hydrogen from the alcohol | 74.8 | 36.9 |
| COC1C(=O)NC(=O)C1CCO + ClCl → O=C1NC(=O)C(OCCl)C1CCO + Cl | chlorination of a saturated carbon | -126.4 | -124.1 |
| C#CC1COC(ON=O)C1 + [H][H] → C=CC1COC(ON=O)C1 | hydrogenation of the C#C bond to C=C | -168.2 | -130.5 |
| C#CC1COC(ON=O)C1 + O → C#CC1COC(O)C1 + O=NO | hydrolysis of the nitrite | 12.5 | 8.0 |
| C#CC1COC(ON=O)C1 + C → C#C + CC1COC(ON=O)C1 | exchange of groups with methane | 24.0 | 24.5 |
| C#CC1COC(ON=O)C1 + ClCl → C#CC1COC(Cl)(ON=O)C1 + Cl | chlorination of a saturated carbon | -122.0 | -119.5 |
| C#CC1COC(ON=O)C1 + ClCl → C#CC1COC(ON=O)C1Cl + Cl | chlorination of a saturated carbon | -113.5 | -110.1 |
| NCC(N)C(=O)NCC(=O)O → CNC(=O)C(N)CN + O=C=O | loss of carbon dioxide | -23.9 | -75.3 |
| NCC(N)C(=O)NCC(=O)O + C → CC(N)C(=O)NCC(=O)O + CN | exchange of groups with methane | 30.9 | 20.1 |
| NCC(N)C(=O)NCC(=O)O + CN → CNC(=O)CNC(=O)C(N)CN + O | condensation of the acid with methylamine | -27.4 | -28.8 |
| NCC(N)C(=O)NCC(=O)O + C → CC(N)CN + O=CNCC(=O)O | exchange of groups with methane | 49.5 | 34.2 |
| NCC(N)C(=O)NCC(=O)O + ClCl → NC(Cl)C(N)C(=O)NCC(=O)O + Cl | chlorination of a saturated carbon | -125.7 | -124.7 |
| NCC(N)C(=O)NCC(=O)O + O → NCC(=O)O + NCC(N)C(=O)O | hydrolysis of the C(=O)-N bond | 31.6 | 20.3 |
| NCC(N)C(=O)NCC(=O)O + CO → COC(=O)CNC(=O)C(N)CN + O | esterification with methanol | -16.5 | -15.1 |
| NCC(N)C(=O)NCC(=O)O + ClCl → NCC(N)C(=O)NC(Cl)C(=O)O + Cl | chlorination of a saturated carbon | -105.9 | -107.0 |